## Calculated geometry of Cc1ccc(N)c2c1nc(N)n2C(=O)[C@@H]1C[C@H](CN)[C@H](O)C1, C15H21N5O2 (gas phase, Å, at the energy minimum)

Rotational constants (GHz): 0.581, 0.159, 0.145

43
Cc1ccc(N)c2c1nc(N)n2C(=O)[C@@H]1C[C@H](CN)[C@H](O)C1 C15H21N5O2
C -4.4594 -3.1257 -1.4000
C -3.5531 -2.4989 -0.3847
C -3.9511 -2.2042 0.9146
C -3.0666 -1.7042 1.8710
C -1.7309 -1.4321 1.5731
N -0.8509 -0.9841 2.5762
C -1.3641 -1.6051 0.2384
C -2.2269 -2.2027 -0.6902
N -1.5558 -2.5015 -1.8737
C -0.3342 -2.1104 -1.6885
N 0.6431 -2.1289 -2.6248
N -0.1150 -1.5156 -0.4256
C 0.9668 -0.6694 -0.1830
O 2.0574 -0.9298 -0.6667
C 0.7233 0.6155 0.5584
C 0.7665 1.7774 -0.4841
C 1.7336 2.8136 0.1009
C 2.3410 3.7237 -0.9586
N 3.3431 4.6705 -0.4871
C 2.7471 1.9580 0.8678
O 3.6994 1.3621 0.0044
C 1.8591 0.9275 1.5593
H -4.0907 -4.1074 -1.6963
H -5.4641 -3.2393 -0.9981
H -4.5111 -2.5197 -2.3037
H -4.9722 -2.4070 1.2100
H -3.4114 -1.5475 2.8851
H 0.0899 -1.3358 2.4684
H -1.1900 -1.2268 3.4945
H 1.5946 -2.0986 -2.3047
H 0.4234 -2.6648 -3.4443
H -0.2374 0.5932 1.0571
H -0.2268 2.1803 -0.6702
H 1.1619 1.4201 -1.4371
H 1.2011 3.4244 0.8396
H 2.8091 3.1016 -1.7211
H 1.5422 4.2834 -1.4493
H 2.9812 5.2289 0.2749
H 4.1475 4.1687 -0.1345
H 3.3160 2.5462 1.5869
H 3.3124 0.5559 -0.3633
H 1.4225 1.3628 2.4581
H 2.4295 0.0457 1.8509